**Proton affinities, computed (isolated molecules, 298.15 K, ±2 kJ/mol)**

CC(=O)Nc1ccc(C=O)cc1:

ion formed: atom, proton affinity (kJ/mol)
CC(=O)Nc1ccc(C=[OH+])cc1: O, 879
CC(=[OH+])Nc1ccc(C=O)cc1: O, 872

C#CC1CCC(C(C)=O)CC1S(C)(=O)=O:

C#CC1CCC(C(C)=O)CC1S(C)(=O)=[OH+]: O, 855
C#CC1CCC(C(C)=[OH+])CC1S(C)(=O)=O: O, 848